Bond strengths (computed, isolated molecules, 298.15 K, some bonds left out, ±3 kJ/mol)

C[Si](C)(CNO)n1cc2c(n1)CCCN2

bond  radicals formed                                           bond dissociation enthalpy (kJ/mol)
N-O   C[Si](C)(C[NH])n1cc2c(n1)CCCN2 + hydroxyl radical ([OH])  253
C-N   [CH2][Si](C)(C)n1cc2c(n1)CCCN2 + [NH]O                    283
O-H   C[Si](C)(CN[O])n1cc2c(n1)CCCN2 + hydrogen atom ([H])      312
N-H   C[Si](C)(C[N]O)n1cc2c(n1)CCCN2 + hydrogen atom ([H])      337
N-H   C[Si](C)(CNO)n1cc2c(n1)CCC[N]2 + hydrogen atom ([H])      348
C-Si  C[Si](C)n1cc2c(n1)CCCN2 + [CH2]NO                         361
C-H   C[Si](C)(CNO)n1cc2c(n1)[CH]CCN2 + hydrogen atom ([H])     368
C-H   C[Si](C)([CH]NO)n1cc2c(n1)CCCN2 + hydrogen atom ([H])     369
C-H   C[Si](C)(CNO)n1cc2c(n1)CC[CH]N2 + hydrogen atom ([H])     383
C-Si  methyl radical ([CH3]) + C[Si](CNO)n1cc2c(n1)CCCN2        392
N-Si  C[Si](C)CNO + C1=C2NCCCC2=N[N]1                           410
C-H   C[Si](C)(CNO)n1cc2c(n1)C[CH]CN2 + hydrogen atom ([H])     419
C-H   [CH2][Si](C)(CNO)n1cc2c(n1)CCCN2 + hydrogen atom ([H])    424
C-H   C[Si](C)(CNO)n1[c]c2c(n1)CCCN2 + hydrogen atom ([H])      473

C[Si](C)(CNS(=O)(=O)c1ccccc1)c1cncs1

bond  radicals formed                                                 bond dissociation enthalpy (kJ/mol)
N-S   C[Si](C)(C[NH])c1cncs1 + O=[S](=O)c1ccccc1                      305
C-Si  C[Si](C)c1cncs1 + [CH2]NS(=O)(=O)c1ccccc1                       356
C-S   C[Si](C)(CN[S](=O)=O)c1cncs1 + phenyl radical ([c]1ccccc1)      357
C-N   [CH2][Si](C)(C)c1cncs1 + [NH]S(=O)(=O)c1ccccc1                  365
C-H   C[Si](C)([CH]NS(=O)(=O)c1ccccc1)c1cncs1 + hydrogen atom ([H])   372
C-Si  methyl radical ([CH3]) + C[Si](CNS(=O)(=O)c1ccccc1)c1cncs1      391
N-H   C[Si](C)(C[N]S(=O)(=O)c1ccccc1)c1cncs1 + hydrogen atom ([H])    405
C-H   [CH2][Si](C)(CNS(=O)(=O)c1ccccc1)c1cncs1 + hydrogen atom ([H])  425
C-H   C[Si](C)(CNS(=O)(=O)c1ccccc1)c1cn[c]s1 + hydrogen atom ([H])    467
C-H   C[Si](C)(CNS(=O)(=O)c1cc[c]cc1)c1cncs1 + hydrogen atom ([H])    473
C-H   C[Si](C)(CNS(=O)(=O)c1c[c]ccc1)c1cncs1 + hydrogen atom ([H])    473
C-H   C[Si](C)(CNS(=O)(=O)c1ccccc1)c1[c]ncs1 + hydrogen atom ([H])    476
C-H   C[Si](C)(CNS(=O)(=O)c1[c]cccc1)c1cncs1 + hydrogen atom ([H])    478
C-Si  C[Si](C)CNS(=O)(=O)c1ccccc1 + [c]1cncs1                         482

C[Si](C)(CO)C1CCC(NS(=O)(=O)c2cc(Br)[nH]n2)CN1

bond  radicals formed                                                              bond dissociation enthalpy (kJ/mol)
N-S   C[Si](C)(CO)C1CCC([NH])CN1 + O=[S](=O)c1cc(Br)[nH]n1                         340
C-Si  C[Si](C)CO + O=S(=O)(NC1CC[CH]NC1)c1cc(Br)[nH]n1                             340
C-Si  C[Si](C)C1CCC(NS(=O)(=O)c2cc(Br)[nH]n2)CN1 + [CH2]O                          347
C-H   C[Si](C)(CO)[C]1CCC(NS(=O)(=O)c2cc(Br)[nH]n2)CN1 + hydrogen atom ([H])       349
C-S   C[Si](C)(CO)C1CCC(N[S](=O)=O)CN1 + Brc1c[c]n[nH]1                            358
C-Br  C[Si](C)(CO)C1CCC(NS(=O)(=O)c2c[c][nH]n2)CN1 + bromine atom ([Br])           359
C-O   [CH2][Si](C)(C)C1CCC(NS(=O)(=O)c2cc(Br)[nH]n2)CN1 + hydroxyl radical ([OH])  363
C-H   C[Si](C)([CH]O)C1CCC(NS(=O)(=O)c2cc(Br)[nH]n2)CN1 + hydrogen atom ([H])      375
C-N   C[Si](C)(CO)C1CC[CH]CN1 + [NH]S(=O)(=O)c1cc(Br)[nH]n1                        385
C-Si  methyl radical ([CH3]) + C[Si](CO)C1CCC(NS(=O)(=O)c2cc(Br)[nH]n2)CN1         387
C-H   C[Si](C)(CO)C1CCC(NS(=O)(=O)c2cc(Br)[nH]n2)[CH]N1 + hydrogen atom ([H])      388
N-H   C[Si](C)(CO)C1CCC(NS(=O)(=O)c2cc(Br)[nH]n2)C[N]1 + hydrogen atom ([H])       394
O-H   C[Si](C)(C[O])C1CCC(NS(=O)(=O)c2cc(Br)[nH]n2)CN1 + hydrogen atom ([H])       395
C-H   C[Si](C)(CO)C1CC[C](NS(=O)(=O)c2cc(Br)[nH]n2)CN1 + hydrogen atom ([H])       399
C-H   C[Si](C)(CO)C1[CH]CC(NS(=O)(=O)c2cc(Br)[nH]n2)CN1 + hydrogen atom ([H])      401
C-H   C[Si](C)(CO)C1C[CH]C(NS(=O)(=O)c2cc(Br)[nH]n2)CN1 + hydrogen atom ([H])      416
C-H   [CH2][Si](C)(CO)C1CCC(NS(=O)(=O)c2cc(Br)[nH]n2)CN1 + hydrogen atom ([H])     421
N-H   C[Si](C)(CO)C1CCC([N]S(=O)(=O)c2cc(Br)[nH]n2)CN1 + hydrogen atom ([H])       426
N-H   C[Si](C)(CO)C1CCC(NS(=O)(=O)C2=N[N]C(Br)=C2)CN1 + hydrogen atom ([H])        433
C-H   C[Si](C)(CO)C1CCC(NS(=O)(=O)c2[c]c(Br)[nH]n2)CN1 + hydrogen atom ([H])       515

C[Si](C)(CO)C1CCCC(N)CCN1

bond  radicals formed                                         bond dissociation enthalpy (kJ/mol)
C-Si  C[Si](C)CO + NC1CCC[CH]NCC1                             340
C-N   C[Si](C)(CO)C1CCC[CH]CCN1 + amino radical ([NH2])       346
C-Si  C[Si](C)C1CCCC(N)CCN1 + [CH2]O                          355
C-H   C[Si](C)(CO)[C]1CCCC(N)CCN1 + hydrogen atom ([H])       357
C-H   C[Si](C)([CH]O)C1CCCC(N)CCN1 + hydrogen atom ([H])      364
C-H   C[Si](C)(CO)C1CCC[C](N)CCN1 + hydrogen atom ([H])       367
C-O   [CH2][Si](C)(C)C1CCCC(N)CCN1 + hydroxyl radical ([OH])  372
N-H   C[Si](C)(CO)C1CCCC(N)CC[N]1 + hydrogen atom ([H])       373
C-H   C[Si](C)(CO)C1CCCC(N)C[CH]N1 + hydrogen atom ([H])      382
C-Si  methyl radical ([CH3]) + C[Si](CO)C1CCCC(N)CCN1         389
C-H   C[Si](C)(CO)C1[CH]CCC(N)CCN1 + hydrogen atom ([H])      393
C-H   C[Si](C)(CO)C1CC[CH]C(N)CCN1 + hydrogen atom ([H])      393
C-H   C[Si](C)(CO)C1C[CH]CC(N)CCN1 + hydrogen atom ([H])      400
O-H   C[Si](C)(C[O])C1CCCC(N)CCN1 + hydrogen atom ([H])       400
C-H   C[Si](C)(CO)C1CCCC(N)[CH]CN1 + hydrogen atom ([H])      406
N-H   C[Si](C)(CO)C1CCCC([NH])CCN1 + hydrogen atom ([H])      420
C-H   [CH2][Si](C)(CO)C1CCCC(N)CCN1 + hydrogen atom ([H])     422

C[Si](C)(COC(F)(F)F)N1CCC2CCC21

bond  radicals formed                                            bond dissociation enthalpy (kJ/mol)
C-Si  C[Si](C)N1CCC2CCC21 + [CH2]OC(F)(F)F                       368
C-H   C[Si](C)(COC(F)(F)F)N1[CH]CC2CCC21 + hydrogen atom ([H])   379
C-Si  methyl radical ([CH3]) + C[Si](COC(F)(F)F)N1CCC2CCC21      389
C-O   [CH2][Si](C)(C)N1CCC2CCC21 + [O]C(F)(F)F                   394
C-O   C[Si](C)(C[O])N1CCC2CCC21 + F[C](F)F                       396
C-H   C[Si](C)([CH]OC(F)(F)F)N1CCC2CCC21 + hydrogen atom ([H])   398
C-H   C[Si](C)(COC(F)(F)F)N1CCC2CC[C]21 + hydrogen atom ([H])    402
C-H   C[Si](C)(COC(F)(F)F)N1C[CH]C2CCC21 + hydrogen atom ([H])   412
C-H   C[Si](C)(COC(F)(F)F)N1CCC2[CH]CC21 + hydrogen atom ([H])   415
N-Si  C[Si](C)COC(F)(F)F + C1CC2CCC2[N]1                         416
C-H   C[Si](C)(COC(F)(F)F)N1CCC2C[CH]C21 + hydrogen atom ([H])   416
C-H   [CH2][Si](C)(COC(F)(F)F)N1CCC2CCC21 + hydrogen atom ([H])  424
C-H   C[Si](C)(COC(F)(F)F)N1CC[C]2CCC21 + hydrogen atom ([H])    428
C-F   C[Si](C)(CO[C](F)F)N1CCC2CCC21 + fluorine atom ([F])       536

C[Si](C)(CS(C)(=O)=O)c1cc(CN)[nH]n1

bond  radicals formed                                                 bond dissociation enthalpy (kJ/mol)
C-S   C[Si](C)(C[S](=O)=O)c1cc(CN)[nH]n1 + methyl radical ([CH3])     300
C-N   [CH2]c1cc([Si](C)(C)CS(C)(=O)=O)n[nH]1 + amino radical ([NH2])  314
C-S   [CH2][Si](C)(C)c1cc(CN)[nH]n1 + C[S](=O)=O                      314
C-H   C[Si](C)(CS(C)(=O)=O)c1cc([CH]N)[nH]n1 + hydrogen atom ([H])    351
C-Si  methyl radical ([CH3]) + C[Si](CS(C)(=O)=O)c1cc(CN)[nH]n1       387
C-Si  C[Si](C)c1cc(CN)[nH]n1 + [CH2]S(C)(=O)=O                        409
C-H   C[Si](C)([CH]S(C)(=O)=O)c1cc(CN)[nH]n1 + hydrogen atom ([H])    419
N-H   C[Si](C)(CS(C)(=O)=O)c1cc(C[NH])[nH]n1 + hydrogen atom ([H])    419
C-H   [CH2][Si](C)(CS(C)(=O)=O)c1cc(CN)[nH]n1 + hydrogen atom ([H])   425
C-H   [CH2]S(=O)(=O)C[Si](C)(C)c1cc(CN)[nH]n1 + hydrogen atom ([H])   436
C-C   C[Si](C)(CS(C)(=O)=O)c1c[c][nH]n1 + [CH2]N                      438
N-H   C[Si](C)(CS(C)(=O)=O)C1=N[N]C(CN)=C1 + hydrogen atom ([H])      446
C-Si  C[Si](C)CS(C)(=O)=O + NCc1c[c]n[nH]1                            460
C-H   C[Si](C)(CS(C)(=O)=O)c1[c]c(CN)[nH]n1 + hydrogen atom ([H])     503

C[Si](C)(CS)C(CO)(Cc1occ2ccccc12)C1(S)NCC1Br

bond  radicals formed                                                            bond dissociation enthalpy (kJ/mol)
C-C   C[Si](C)(CS)[C](CO)C1(S)NCC1Br + [CH2]c1occ2ccccc12                        238
C-S   C[Si](C)(CS)C(CO)(Cc1occ2ccccc12)[C]1NCC1Br + sulfanyl radical ([SH])      238
C-Br  C[Si](C)(CS)C(CO)(Cc1occ2ccccc12)C1(S)[CH]CN1 + bromine atom ([Br])        278
C-S   [CH2][Si](C)(C)C(CO)(Cc1occ2ccccc12)C1(S)NCC1Br + sulfanyl radical ([SH])  302
C-C   C[Si](C)(CS)[C](CO)Cc1occ2ccccc12 + S[C]1NCC1Br                            303
C-C   C[Si](C)(CS)[C](Cc1occ2ccccc12)C1(S)NCC1Br + [CH2]O                        319
C-H   C[Si](C)(CS)C([CH]c1occ2ccccc12)(CO)C1(S)NCC1Br + hydrogen atom ([H])      330
S-H   C[Si](C)(C[S])C(CO)(Cc1occ2ccccc12)C1(S)NCC1Br + hydrogen atom ([H])       333
C-Si  C[Si](C)CS + OC[C](Cc1occ2ccccc12)C1(S)NCC1Br                              344
C-Si  C[Si](C)C(CO)(Cc1occ2ccccc12)C1(S)NCC1Br + [CH2]S                          347
S-H   C[Si](C)(CS)C(CO)(Cc1occ2ccccc12)C1([S])NCC1Br + hydrogen atom ([H])       359
C-H   C[Si](C)(CS)C([CH]O)(Cc1occ2ccccc12)C1(S)NCC1Br + hydrogen atom ([H])      371
C-Si  methyl radical ([CH3]) + C[Si](CS)C(CO)(Cc1occ2ccccc12)C1(S)NCC1Br         379
C-O   [CH2]C(Cc1occ2ccccc12)(C1(S)NCC1Br)[Si](C)(C)CS + hydroxyl radical ([OH])  382
C-H   C[Si](C)([CH]S)C(CO)(Cc1occ2ccccc12)C1(S)NCC1Br + hydrogen atom ([H])      385
C-H   C[Si](C)(CS)C(CO)(Cc1occ2ccccc12)C1(S)NC[C]1Br + hydrogen atom ([H])       392
C-H   C[Si](C)(CS)C(CO)(Cc1occ2ccccc12)C1(S)N[CH]C1Br + hydrogen atom ([H])      392
N-H   C[Si](C)(CS)C(CO)(Cc1occ2ccccc12)C1(S)[N]CC1Br + hydrogen atom ([H])       396
C-H   [CH2][Si](C)(CS)C(CO)(Cc1occ2ccccc12)C1(S)NCC1Br + hydrogen atom ([H])     414
O-H   C[Si](C)(CS)C(C[O])(Cc1occ2ccccc12)C1(S)NCC1Br + hydrogen atom ([H])       435
C-C   [CH2]C(CO)(C1(S)NCC1Br)[Si](C)(C)CS + [c]1occ2ccccc12                      457
C-H   C[Si](C)(CS)C(CO)(Cc1occ2ccc[c]c12)C1(S)NCC1Br + hydrogen atom ([H])       471
C-H   C[Si](C)(CS)C(CO)(Cc1occ2c[c]ccc12)C1(S)NCC1Br + hydrogen atom ([H])       472
C-H   C[Si](C)(CS)C(CO)(Cc1occ2cc[c]cc12)C1(S)NCC1Br + hydrogen atom ([H])       473
C-H   C[Si](C)(CS)C(CO)(Cc1occ2[c]cccc12)C1(S)NCC1Br + hydrogen atom ([H])       474
C-H   C[Si](C)(CS)C(CO)(Cc1o[c]c2ccccc12)C1(S)NCC1Br + hydrogen atom ([H])       503

C[Si](C)(CS)c1c(N(CC(O)F)c2nnon2)nsc1S

bond  radicals formed                                                      bond dissociation enthalpy (kJ/mol)
C-S   [CH2][Si](C)(C)c1c(N(CC(O)F)c2nnon2)nsc1S + sulfanyl radical ([SH])  301
C-N   C[Si](C)(CS)c1c([N]c2nnon2)nsc1S + [CH2]C(O)F                        312
S-H   C[Si](C)(CS)c1c(N(CC(O)F)c2nnon2)nsc1[S] + hydrogen atom ([H])       330
C-Si  C[Si](C)c1c(N(CC(O)F)c2nnon2)nsc1S + [CH2]S                          346
S-H   C[Si](C)(C[S])c1c(N(CC(O)F)c2nnon2)nsc1S + hydrogen atom ([H])       353
C-H   C[Si](C)([CH]S)c1c(N(CC(O)F)c2nnon2)nsc1S + hydrogen atom ([H])      363
C-C   [CH2]N(c1nnon1)c1nsc(S)c1[Si](C)(C)CS + O[CH]F                       366
C-S   C[Si](C)(CS)c1[c]snc1N(CC(O)F)c1nnon1 + sulfanyl radical ([SH])      373
C-Si  methyl radical ([CH3]) + C[Si](CS)c1c(N(CC(O)F)c2nnon2)nsc1S         381
C-H   C[Si](C)(CS)c1c(N([CH]C(O)F)c2nnon2)nsc1S + hydrogen atom ([H])      404
C-N   C[Si](C)(CS)c1c([N]CC(O)F)nsc1S + [c]1nnon1                          404
C-H   C[Si](C)(CS)c1c(N(C[C](O)F)c2nnon2)nsc1S + hydrogen atom ([H])       412
C-H   [CH2][Si](C)(CS)c1c(N(CC(O)F)c2nnon2)nsc1S + hydrogen atom ([H])     423
O-H   C[Si](C)(CS)c1c(N(CC([O])F)c2nnon2)nsc1S + hydrogen atom ([H])       435
C-O   C[Si](C)(CS)c1c(N(C[CH]F)c2nnon2)nsc1S + hydroxyl radical ([OH])     437
C-Si  C[Si](C)CS + OC(F)CN(c1[c]c(S)sn1)c1nnon1                            454
C-F   C[Si](C)(CS)c1c(N(C[CH]O)c2nnon2)nsc1S + fluorine atom ([F])         478